Calculated conformers (isolated molecules, atoms numbered as in the SMILES, hydrogens last, machine-learned potential, ±0.4 kJ/mol):

NS(=O)(=O)[C@]1(F)N[C@@H](S(=O)(=O)CC(F)(F)F)CO1:

| conformer | shape | ΔE (kJ/mol) |
| --- | --- | --- |
| 1 | H19-N1-S2-O3 180°; N1-S2-C5-F6 -50°; N7-C8-S9-O10 67°; C8-S9-C12-C13 -65°; S9-C12-C13-F14 175° | 0.00 |
| 2 | H19-N1-S2-O3 -176°; N1-S2-C5-F6 -68°; N7-C8-S9-O10 38°; C8-S9-C12-C13 -82°; S9-C12-C13-F14 54°; hydrogen bond N7-H···O10 2.30 Å | 15.36 |
| 3 | H19-N1-S2-O3 -3°; N1-S2-C5-F6 -56°; N7-C8-S9-O10 93°; C8-S9-C12-C13 -63°; S9-C12-C13-F14 -60° | 16.23 |
| 4 | H19-N1-S2-O3 0°; N1-S2-C5-F6 70°; N7-C8-S9-O10 -176°; C8-S9-C12-C13 -176°; S9-C12-C13-F14 65° | 16.94 |
| 5 | H19-N1-S2-O3 -140°; N1-S2-C5-F6 -54°; N7-C8-S9-O10 70°; C8-S9-C12-C13 44°; S9-C12-C13-F14 170° | 21.21 |

NS(=O)(=O)[C@@]1(NCBr)C[C@@H](Cl)C1:

| conformer | shape | ΔE (kJ/mol) |
| --- | --- | --- |
| 1 | H13-N1-S2-O3 10°; N1-S2-C5-N6 61°; S2-C5-N6-C7 92°; C5-N6-C7-Br8 85° | 0.00 |
| 2 | H13-N1-S2-O3 -15°; N1-S2-C5-N6 -76°; S2-C5-N6-C7 75°; C5-N6-C7-Br8 -92° | 1.51 |
| 3 | H13-N1-S2-O3 148°; N1-S2-C5-N6 50°; S2-C5-N6-C7 61°; C5-N6-C7-Br8 -97° | 2.28 |
| 4 | H13-N1-S2-O3 -129°; N1-S2-C5-N6 -179°; S2-C5-N6-C7 -80°; C5-N6-C7-Br8 -102° | 5.18 |
| 5 | H13-N1-S2-O3 1°; N1-S2-C5-N6 -173°; S2-C5-N6-C7 -66°; C5-N6-C7-Br8 97° | 15.35 |

NS(=O)(=O)[C@]1(NCC(F)(F)F)CCN(CCO)C1:

| conformer | shape | ΔE (kJ/mol) |
| --- | --- | --- |
| 1 | H19-N1-S2-O3 33°; N1-S2-C5-N6 167°; S2-C5-N6-C7 62°; C5-N6-C7-C8 158°; N6-C7-C8-F9 56°; hydrogen bond N1-H···N14 2.27 Å | 0.00 |
| 2 | H19-N1-S2-O3 -43°; N1-S2-C5-N6 158°; S2-C5-N6-C7 63°; C5-N6-C7-C8 161°; N6-C7-C8-F9 -64° | 3.00 |
| 3 | H19-N1-S2-O3 131°; N1-S2-C5-N6 -54°; S2-C5-N6-C7 -67°; C5-N6-C7-C8 -154°; N6-C7-C8-F9 64°; hydrogen bond O17-H···O4 2.01 Å | 5.20 |
| 4 | H19-N1-S2-O3 0°; N1-S2-C5-N6 180°; S2-C5-N6-C7 -67°; C5-N6-C7-C8 -149°; N6-C7-C8-F9 64° | 9.19 |
| 5 | H19-N1-S2-O3 9°; N1-S2-C5-N6 27°; S2-C5-N6-C7 67°; C5-N6-C7-C8 171°; N6-C7-C8-F9 -64°; hydrogen bond O17-H···O4 2.20 Å | 10.31 |